# Calculated vibrations (isolated molecules, harmonic)

## OCC/N=C/C=C/c1cccs1, C9H11NOS

Harmonic vibrations (cm^-1): 29, 49, 67, 80, 118, 179, 197, 219, 306, 348, 381, 399, 470, 511, 546, 566, 585, 647, 705, 713, 767, 827, 866, 872, 882, 915, 918, 968, 996, 1064, 1076, 1100, 1106, 1122, 1176, 1225, 1232, 1250, 1262, 1289, 1322, 1360, 1382, 1382, 1412, 1442, 1469, 1481, 1518, 1558, 1669, 1692, 2991, 3008, 3010, 3071, 3104, 3147, 3173, 3210, 3228, 3255, 3790
Zero-point energy: 5.003 eV
Entropy at 298.15 K (vibrations below 60 cm^-1 counted as 60): 462.7 J/(mol K)
Rotational constants (GHz): 2.953, 0.244, 0.228

## OCC/N=C\C=C\c1cccs1, C9H11NOS

Harmonic vibrations (cm^-1): 25, 39, 58, 93, 140, 147, 183, 246, 300, 314, 398, 454, 490, 514, 532, 586, 634, 648, 715, 731, 768, 821, 848, 866, 875, 912, 920, 948, 992, 1031, 1065, 1100, 1105, 1112, 1148, 1227, 1236, 1251, 1267, 1297, 1328, 1376, 1384, 1390, 1417, 1441, 1467, 1468, 1515, 1556, 1659, 1678, 3008, 3015, 3063, 3100, 3105, 3147, 3180, 3212, 3230, 3256, 3783
Zero-point energy: 5.010 eV
Entropy at 298.15 K (vibrations below 60 cm^-1 counted as 60): 461.2 J/(mol K)
Rotational constants (GHz): 2.762, 0.267, 0.247

## c1ncc(CN[C@H]2CNC[C@H]3CCCC[C@@H]3C2)nn1, C14H23N5

Harmonic vibrations (cm^-1): 11, 24, 26, 67, 112, 119, 159, 173, 205, 209, 258, 279, 308, 323, 352, 375, 381, 392, 398, 445, 466, 518, 524, 534, 548, 608, 625, 642, 723, 770, 777, 785, 799, 841, 861, 871, 898, 907, 923, 930, 969, 972, 984, 1006, 1012, 1029, 1037, 1056, 1073, 1076, 1083, 1093, 1111, 1120, 1141, 1150, 1160, 1160, 1183, 1194, 1207, 1213, 1232, 1248, 1266, 1281, 1286, 1296, 1315, 1316, 1322, 1342, 1357, 1359, 1368, 1373, 1380, 1381, 1388, 1389, 1394, 1407, 1409, 1420, 1444, 1481, 1484, 1488, 1494, 1498, 1498, 1504, 1508, 1518, 1519, 1565, 1614, 2984, 3002, 3008, 3010, 3012, 3015, 3022, 3028, 3030, 3034, 3040, 3059, 3064, 3070, 3072, 3073, 3076, 3079, 3093, 3191, 3209, 3524, 3527
Zero-point energy: 10.139 eV
Entropy at 298.15 K (vibrations below 60 cm^-1 counted as 60): 544.5 J/(mol K)
Rotational constants (GHz): 0.608, 0.206, 0.190